**Conformers (computed, isolated molecules, atoms numbered as in the SMILES, hydrogens last, from a machine-learned potential, ±0.4 kJ/mol)**

**C=C[C@H](CC#N)C[C@H](C=C)OC(F)(F)F**

| conformer | shape | ΔE (kJ/mol) |
| --- | --- | --- |
| 1 | C1-C2-C3-C4 -121°; C2-C3-C4-C5 -69°; C2-C3-C7-C8 -176°; C3-C7-C8-C9 -176°; C7-C8-C9-C10 -115° | 0.00 |
| 2 | C1-C2-C3-C4 -116°; C2-C3-C4-C5 177°; C2-C3-C7-C8 -64°; C3-C7-C8-C9 -66°; C7-C8-C9-C10 118° | 1.46 |
| 3 | C1-C2-C3-C4 -116°; C2-C3-C4-C5 177°; C2-C3-C7-C8 -58°; C3-C7-C8-C9 -62°; C7-C8-C9-C10 -114° | 5.65 |
| 4 | C1-C2-C3-C4 5°; C2-C3-C4-C5 -72°; C2-C3-C7-C8 -170°; C3-C7-C8-C9 52°; C7-C8-C9-C10 -126° | 7.37 |
| 5 | C1-C2-C3-C4 -117°; C2-C3-C4-C5 -65°; C2-C3-C7-C8 -174°; C3-C7-C8-C9 51°; C7-C8-C9-C10 110° | 9.26 |

**N#CCCC=C=COc1ccccc1**

| conformer | shape | ΔE (kJ/mol) |
| --- | --- | --- |
| 1 | C2-C3-C4-C5 -66°; C3-C4-C5-C6 3°; C6-C7-O8-C9 141°; C7-O8-C9-C10 -22° | 0.00 |
| 2 | C2-C3-C4-C5 -60°; C3-C4-C5-C6 -96°; C6-C7-O8-C9 -7°; C7-O8-C9-C10 75° | 0.09 |
| 3 | C2-C3-C4-C5 -177°; C3-C4-C5-C6 109°; C6-C7-O8-C9 11°; C7-O8-C9-C10 82° | 2.43 |
| 4 | C2-C3-C4-C5 -177°; C3-C4-C5-C6 -116°; C6-C7-O8-C9 -146°; C7-O8-C9-C10 26° | 9.20 |
| 5 | C2-C3-C4-C5 -65°; C3-C4-C5-C6 2°; C6-C7-O8-C9 -166°; C7-O8-C9-C10 122° | 10.61 |

**CC(=N)CCl**

| conformer | shape | ΔE (kJ/mol) |
| --- | --- | --- |
| 1 | C1-C2-C4-Cl5 -180° | 0.00 |
| 2 | C1-C2-C4-Cl5 56° | 2.92 |
| 3 | C1-C2-C4-Cl5 -60° | 6.54 |

**CC(=O)O/C=C\C(=O)OCc1ccco1**

| conformer | shape | ΔE (kJ/mol) |
| --- | --- | --- |
| 1 | C1-C2-O4-C5 -180°; C2-O4-C5-C6 -180°; C5-C6-C7-O8 2°; C6-C7-O9-C10 178°; C7-O9-C10-C11 -81° | 0.00 |
| 2 | C1-C2-O4-C5 -180°; C2-O4-C5-C6 -178°; C5-C6-C7-O8 1°; C6-C7-O9-C10 -177°; C7-O9-C10-C11 82° | 0.06 |
| 3 | C1-C2-O4-C5 -179°; C2-O4-C5-C6 -178°; C5-C6-C7-O8 -4°; C6-C7-O9-C10 179°; C7-O9-C10-C11 -82° | 0.11 |
| 4 | C1-C2-O4-C5 -180°; C2-O4-C5-C6 178°; C5-C6-C7-O8 -173°; C6-C7-O9-C10 -177°; C7-O9-C10-C11 82° | 2.37 |
| 5 | C1-C2-O4-C5 179°; C2-O4-C5-C6 179°; C5-C6-C7-O8 1°; C6-C7-O9-C10 179°; C7-O9-C10-C11 -180° | 2.62 |

**C=Cc1ccc2ccoc2c1**

| conformer | shape | ΔE (kJ/mol) |
| --- | --- | --- |
| 1 | C1-C2-C3-C4 0° | 0.00 |
| 2 | C1-C2-C3-C4 -179° | 0.55 |

**CCc1cc(C(C)C)nc(C)c1Oc1cccc(C(N)=O)n1**

| conformer | shape | ΔE (kJ/mol) |
| --- | --- | --- |
| 1 | C1-C2-C3-C4 -100°; C4-C5-C6-C7 118°; C10-C12-O13-C14 -86°; C12-O13-C14-C15 179°; C17-C18-C19-N20 -179° | 0.00 |
| 2 | C1-C2-C3-C4 -2°; C4-C5-C6-C7 -116°; C10-C12-O13-C14 -87°; C12-O13-C14-C15 180°; C17-C18-C19-N20 -179° | 1.99 |
| 3 | C1-C2-C3-C4 101°; C4-C5-C6-C7 -16°; C10-C12-O13-C14 86°; C12-O13-C14-C15 179°; C17-C18-C19-N20 179° | 2.65 |
| 4 | C1-C2-C3-C4 -102°; C4-C5-C6-C7 -20°; C10-C12-O13-C14 -89°; C12-O13-C14-C15 177°; C17-C18-C19-N20 -180° | 3.00 |
| 5 | C1-C2-C3-C4 91°; C4-C5-C6-C7 116°; C10-C12-O13-C14 -81°; C12-O13-C14-C15 -4°; C17-C18-C19-N20 -180° | 9.46 |